**Computed electron affinities of radicals (gas phase, 298.15 K, ±0.5 kcal/mol)**

radical: anion | electron affinity (kcal/mol)
[C]#CCC(O)=CN(C)C: [C-]#CCC(O)=CN(C)C | 75.4
C#CCC([O])=CN(C)C: C#CCC([O-])=CN(C)C | 30.1
NCOC(=O)CO[O]: NCOC(=O)CO[O-] | 42.8
CC(C)C(C[O])CF: CC(C)C(C[O-])CF | 49.9